Heats of reaction (calculated, gas phase, 298.15 K, ±3 kJ/mol)

reaction: type | heat of reaction (kJ/mol)
CC(C)C=NOC(=O)CC(N)=O + C ⇌ C=NOC(=O)CC(N)=O + CC(C)C: exchange of groups with methane | 33.2